Geometry and vibrations (calculated, gas phase, Å, at the energy minimum)

CC(C)COc1ncc(Oc2ccoc2)c(B(O)O)n1, C12H15BN2O5:

35
C12H15BN2O5
C 3.582 2.972 -1.512
C 2.094 2.773 -1.252
C 1.314 4.059 -1.485
C 1.589 1.655 -2.145
O 0.194 1.380 -1.939
C -0.144 0.613 -0.904
N 0.813 0.081 -0.141
C 0.398 -0.695 0.856
C -0.947 -0.930 1.084
O -1.358 -1.706 2.157
C -1.101 -3.046 2.030
C -1.265 -3.968 3.106
C -0.945 -5.176 2.582
O -0.597 -5.069 1.278
C -0.699 -3.751 0.941
C -1.881 -0.318 0.257
B -3.466 -0.432 0.395
O -4.070 -1.107 1.400
O -4.216 0.188 -0.538
N -1.459 0.463 -0.751
H 4.148 2.063 -1.314
H 3.756 3.261 -2.551
H 3.980 3.764 -0.878
H 1.961 2.453 -0.216
H 1.464 4.416 -2.506
H 1.650 4.841 -0.804
H 0.246 3.909 -1.334
H 1.645 1.954 -3.192
H 2.165 0.744 -1.996
H 1.153 -1.138 1.494
H -1.572 -3.749 4.112
H -0.913 -6.165 2.998
H -0.461 -3.488 -0.072
H -3.425 -1.485 2.003
H -3.635 0.635 -1.165

Harmonic vibrations (cm^-1): 17, 30, 39, 43, 55, 58, 78, 130, 137, 159, 216, 223, 239, 257, 292, 294, 312, 338, 361, 380, 416, 438, 441, 506, 534, 569, 602, 606, 633, 638, 645, 699, 710, 716, 730, 754, 771, 810, 827, 840, 862, 880, 903, 934, 938, 966, 973, 986, 1003, 1044, 1053, 1085, 1090, 1092, 1135, 1162, 1194, 1210, 1214, 1223, 1264, 1266, 1294, 1312, 1340, 1352, 1372, 1379, 1402, 1408, 1423, 1436, 1444, 1466, 1495, 1498, 1502, 1510, 1512, 1520, 1545, 1595, 1633, 1644, 3029, 3031, 3050, 3067, 3100, 3106, 3117, 3125, 3126, 3177, 3271, 3295, 3302, 3776, 3834
Zero-point energy: 172.3 kcal/mol
Entropy at 298.15 K (vibrations below 60 cm^-1 counted as 60): 593.7 J/(mol K)
Rotational constants (GHz): 0.562, 0.177, 0.145

CC(C)COc1nnncc1C(F)F, C8H11F2N3O:

25
C8H11F2N3O
C 1.543 0.885 -1.918
C 0.725 -0.396 -2.006
C 1.434 -1.447 -2.851
C 0.459 -0.975 -0.634
O -0.306 0.001 0.105
C -0.615 -0.289 1.362
N -0.251 -1.450 1.886
N -0.571 -1.734 3.148
N -1.249 -0.900 3.892
C -1.634 0.284 3.376
C -1.336 0.659 2.093
C -1.732 1.969 1.487
F -2.609 2.608 2.297
F -0.642 2.767 1.361
H 1.042 1.640 -1.316
H 1.717 1.298 -2.911
H 2.515 0.680 -1.466
H -0.243 -0.172 -2.462
H 1.608 -1.073 -3.858
H 2.404 -1.698 -2.417
H 0.850 -2.364 -2.927
H -0.110 -1.902 -0.685
H 1.387 -1.173 -0.097
H -2.200 0.923 4.037
H -2.184 1.861 0.503

Harmonic vibrations (cm^-1): 36, 39, 61, 76, 118, 148, 167, 213, 228, 239, 255, 292, 324, 369, 407, 428, 485, 550, 574, 608, 653, 702, 806, 847, 866, 917, 929, 939, 974, 980, 991, 1029, 1046, 1093, 1114, 1131, 1166, 1194, 1213, 1220, 1283, 1302, 1332, 1342, 1376, 1384, 1409, 1412, 1420, 1428, 1464, 1496, 1499, 1512, 1514, 1522, 1603, 1630, 3032, 3033, 3037, 3058, 3105, 3107, 3113, 3116, 3122, 3129, 3219
Zero-point energy: 122.1 kcal/mol
Entropy at 298.15 K (vibrations below 60 cm^-1 counted as 60): 491.6 J/(mol K)
Rotational constants (GHz): 1.001, 0.435, 0.320

CC(C)COc1nsnc1/C=N/O[Si](C)(C)C, C10H19N3O2SSi:

36
C10H19N3O2SSi
C 0.040 -0.628 -2.450
C 0.098 0.875 -2.688
C 0.224 1.201 -4.171
C -1.131 1.563 -2.137
O -1.187 1.294 -0.729
C -2.203 1.842 -0.075
N -3.118 2.594 -0.640
S -4.148 3.058 0.545
N -3.440 2.306 1.802
C -2.381 1.662 1.345
C -1.555 0.901 2.268
N -0.603 0.170 1.826
O 0.072 -0.458 2.873
Si 1.294 -1.439 2.246
C 2.153 -2.046 3.774
C 0.533 -2.832 1.282
C 2.411 -0.423 1.166
H 0.933 -1.114 -2.843
H -0.827 -1.059 -2.955
H -0.037 -0.852 -1.388
H 0.965 1.282 -2.161
H 0.286 2.276 -4.341
H -0.638 0.821 -4.723
H 1.116 0.740 -4.591
H -2.043 1.184 -2.607
H -1.093 2.643 -2.291
H -1.775 0.971 3.328
H 1.466 -2.604 4.409
H 2.983 -2.705 3.517
H 2.551 -1.214 4.355
H 1.305 -3.471 0.850
H -0.100 -3.452 1.918
H -0.079 -2.446 0.467
H 1.853 -0.006 0.327
H 3.223 -1.034 0.767
H 2.853 0.402 1.724

Harmonic vibrations (cm^-1): 27, 32, 40, 48, 54, 77, 99, 126, 140, 147, 148, 153, 173, 179, 201, 208, 221, 232, 251, 261, 263, 299, 304, 342, 392, 401, 425, 458, 548, 555, 622, 658, 679, 700, 700, 710, 765, 771, 776, 800, 834, 851, 859, 871, 874, 906, 922, 937, 954, 959, 970, 994, 1003, 1050, 1169, 1195, 1214, 1255, 1283, 1288, 1290, 1296, 1330, 1335, 1375, 1379, 1407, 1414, 1426, 1452, 1460, 1461, 1465, 1467, 1478, 1493, 1498, 1501, 1511, 1515, 1522, 1556, 1649, 3028, 3030, 3030, 3031, 3031, 3034, 3039, 3089, 3101, 3106, 3112, 3113, 3117, 3118, 3122, 3123, 3124, 3128, 3150
Zero-point energy: 180.5 kcal/mol
Entropy at 298.15 K (vibrations below 60 cm^-1 counted as 60): 637.0 J/(mol K)
Rotational constants (GHz): 0.435, 0.244, 0.167

CC(C)COc1nsnc1/C=N\O[Si](C)(C)C, C10H19N3O2SSi:

36
C10H19N3O2SSi
C 0.424 3.270 0.594
C 0.587 2.421 1.848
C 1.800 2.857 2.659
C 0.744 0.953 1.496
O -0.365 0.448 0.733
C -1.450 0.108 1.422
N -1.551 0.186 2.729
S -3.071 -0.273 3.117
N -3.634 -0.570 1.618
C -2.650 -0.347 0.769
C -2.870 -0.510 -0.674
N -2.111 -1.147 -1.483
O -1.054 -1.764 -0.816
Si 0.244 -2.083 -1.837
C -0.276 -3.271 -3.163
C 1.483 -2.824 -0.672
C 0.850 -0.487 -2.568
H -0.428 2.943 -0.000
H 1.317 3.202 -0.031
H 0.276 4.317 0.856
H -0.305 2.521 2.470
H 2.716 2.732 2.078
H 1.897 2.276 3.576
H 1.722 3.909 2.932
H 0.867 0.345 2.391
H 1.604 0.813 0.841
H -3.756 -0.075 -1.117
H -0.636 -4.206 -2.732
H 0.557 -3.504 -3.828
H -1.080 -2.844 -3.763
H 2.393 -3.115 -1.200
H 1.078 -3.712 -0.186
H 1.758 -2.110 0.105
H 0.096 -0.055 -3.226
H 1.759 -0.643 -3.152
H 1.066 0.238 -1.782

Harmonic vibrations (cm^-1): 18, 25, 36, 47, 48, 62, 98, 118, 126, 146, 150, 155, 186, 196, 199, 212, 221, 231, 250, 277, 294, 304, 315, 351, 413, 432, 505, 522, 551, 606, 617, 633, 676, 698, 702, 710, 756, 769, 778, 794, 837, 839, 856, 870, 872, 887, 900, 926, 936, 956, 965, 987, 989, 1050, 1162, 1204, 1209, 1241, 1287, 1290, 1294, 1310, 1321, 1341, 1367, 1381, 1408, 1409, 1426, 1451, 1459, 1460, 1464, 1466, 1474, 1478, 1495, 1497, 1503, 1512, 1519, 1556, 1666, 3028, 3030, 3030, 3032, 3033, 3050, 3059, 3100, 3105, 3113, 3114, 3115, 3116, 3118, 3120, 3120, 3122, 3125, 3196
Zero-point energy: 180.8 kcal/mol
Entropy at 298.15 K (vibrations below 60 cm^-1 counted as 60): 633.0 J/(mol K)
Rotational constants (GHz): 0.453, 0.282, 0.205

CC(C)C[P@](C)[C@H]1CC[C@@]1(CCO)/C(N)=N/O, C12H25N2O2P:

42
C12H25N2O2P
C -3.856 -2.574 1.840
C -3.237 -1.866 0.641
C -4.263 -0.962 -0.031
C -1.998 -1.081 1.077
P -1.004 -0.388 -0.314
C -0.290 -1.940 -0.992
C 0.399 0.278 0.679
C 1.482 -0.610 1.335
C 2.487 0.535 1.118
C 1.540 1.159 0.057
C 1.315 2.670 0.140
C 2.433 3.480 -0.504
O 3.716 3.130 -0.009
C 1.908 0.792 -1.356
N 0.996 1.041 -2.341
N 3.112 0.392 -1.587
O 3.273 0.183 -2.987
H -4.168 -1.846 2.591
H -3.145 -3.256 2.308
H -4.734 -3.148 1.545
H -2.926 -2.631 -0.078
H -4.612 -0.203 0.673
H -5.129 -1.536 -0.360
H -3.844 -0.447 -0.895
H -1.347 -1.718 1.686
H -2.309 -0.241 1.706
H 0.577 -1.709 -1.610
H -1.030 -2.430 -1.624
H 0.010 -2.630 -0.203
H -0.072 0.897 1.450
H 1.299 -0.943 2.354
H 1.730 -1.470 0.714
H 2.548 1.194 1.981
H 3.487 0.266 0.794
H 1.226 2.937 1.195
H 0.370 2.930 -0.347
H 2.398 3.361 -1.591
H 2.295 4.537 -0.282
H 3.947 2.282 -0.404
H 1.220 0.672 -3.249
H 0.023 1.041 -2.081
H 4.171 -0.147 -3.037

Harmonic vibrations (cm^-1): 24, 30, 49, 60, 77, 95, 113, 132, 157, 164, 179, 191, 200, 226, 235, 247, 254, 290, 300, 328, 345, 353, 370, 379, 383, 412, 428, 481, 501, 508, 520, 534, 562, 584, 695, 721, 745, 766, 776, 801, 844, 855, 887, 893, 907, 916, 933, 938, 949, 967, 976, 978, 994, 1020, 1065, 1078, 1096, 1105, 1125, 1132, 1152, 1172, 1201, 1220, 1230, 1243, 1256, 1259, 1266, 1281, 1287, 1298, 1323, 1352, 1365, 1368, 1373, 1405, 1409, 1421, 1429, 1446, 1457, 1472, 1475, 1478, 1487, 1494, 1499, 1502, 1510, 1516, 1517, 1633, 1702, 3003, 3017, 3022, 3026, 3027, 3028, 3030, 3030, 3058, 3070, 3074, 3085, 3098, 3101, 3103, 3110, 3116, 3117, 3125, 3126, 3157, 3542, 3676, 3774, 3860
Zero-point energy: 231.2 kcal/mol
Entropy at 298.15 K (vibrations below 60 cm^-1 counted as 60): 613.3 J/(mol K)
Rotational constants (GHz): 0.797, 0.214, 0.201

CC(C)C[P@](C)[C@@H]1CC[C@]1(CCO)/C(N)=N/O, C12H25N2O2P:

42
C12H25N2O2P
C -2.373 -0.742 -3.392
C -1.068 -0.081 -2.966
C -1.249 1.427 -2.843
C -0.580 -0.683 -1.643
P 1.167 -0.224 -1.260
C 2.038 -1.581 -2.139
C 1.382 -0.830 0.468
C 0.722 -2.163 0.910
C -0.289 -1.371 1.765
C 0.579 -0.100 1.606
C 1.490 0.128 2.821
C 0.802 0.775 4.019
O 0.873 2.190 4.007
C -0.160 1.156 1.249
N 0.581 2.286 0.959
N -1.441 1.157 1.341
O -1.939 2.443 1.001
H -2.250 -1.817 -3.523
H -3.142 -0.582 -2.633
H -2.736 -0.323 -4.331
H -0.318 -0.277 -3.741
H -1.582 1.858 -3.787
H -1.997 1.655 -2.081
H -0.319 1.917 -2.554
H -0.671 -1.773 -1.668
H -1.219 -0.317 -0.836
H 1.687 -2.564 -1.819
H 1.870 -1.480 -3.211
H 3.110 -1.508 -1.960
H 2.461 -0.791 0.641
H 1.398 -2.780 1.501
H 0.297 -2.781 0.121
H -0.440 -1.704 2.790
H -1.257 -1.267 1.285
H 2.345 0.750 2.542
H 1.891 -0.848 3.108
H 1.294 0.465 4.939
H -0.241 0.442 4.071
H 0.686 2.498 3.114
H 0.038 3.012 0.517
H 1.442 2.093 0.471
H -2.881 2.334 1.141

Harmonic vibrations (cm^-1): 24, 36, 46, 60, 79, 100, 109, 128, 147, 165, 170, 189, 211, 221, 226, 235, 255, 264, 298, 315, 338, 346, 349, 360, 382, 408, 424, 435, 477, 494, 513, 541, 649, 667, 704, 721, 757, 761, 779, 798, 845, 847, 880, 894, 914, 923, 931, 942, 965, 974, 979, 982, 1008, 1016, 1062, 1077, 1084, 1116, 1120, 1134, 1150, 1166, 1201, 1216, 1245, 1248, 1249, 1257, 1260, 1269, 1285, 1292, 1322, 1348, 1361, 1362, 1372, 1392, 1404, 1420, 1446, 1459, 1460, 1473, 1474, 1479, 1488, 1494, 1498, 1508, 1509, 1516, 1520, 1638, 1711, 3000, 3003, 3015, 3024, 3025, 3026, 3027, 3031, 3066, 3072, 3078, 3080, 3093, 3097, 3102, 3107, 3112, 3114, 3114, 3125, 3149, 3540, 3644, 3766, 3858
Zero-point energy: 231.1 kcal/mol
Entropy at 298.15 K (vibrations below 60 cm^-1 counted as 60): 615.4 J/(mol K)
Rotational constants (GHz): 0.610, 0.300, 0.244